## Isomers, calculated (isolated molecules, 298.15 K, ±1.7 kJ/mol)

### C5H3N3O4

| isomer | ΔH relative to the lowest isomer listed (kJ/mol) |
| --- | --- |
| N#C[C@@H]1C(=O)NC(=O)[C@H]1[N+](=O)[O-] | 0.0 |
| O=C(O)c1cc([N+](=O)[O-])ncn1 | 6.3 |
| O=C(O)c1ccnc([N+](=O)[O-])n1 | 12.5 |
| O=C(O)c1nccc([N+](=O)[O-])n1 | 19.6 |
| O=[N+]([O-])c1cccc([N+](=O)[O-])n1 | 314.2 |
| O=[N+]([O-])c1ccncc1[N+](=O)[O-] | 349.4 |

### C8H11BrN6O4

| isomer | ΔH relative to the lowest isomer listed (kJ/mol) |
| --- | --- |
| N#CCCO[C@@H](CBr)Oc1nnnn1[C@@H](C=O)NO | 0.0 |
| N#CCCO[C@@H](CBr)Oc1nnnn1[C@H](C=O)NO | 9.7 |